Binding of pairs of molecules, computed (isolated molecules, best geometry found, against the relaxed molecules far apart, machine-learned potential, ±0.1 kcal/mol)

pair: binding energy (kcal/mol) | closest contact
CS(C)(=O)=O (dimethyl sulfone) with C1=CCC=C1 (cyclopentadiene): 5.2 | O···H 2.40 Å